Computed tautomers (isolated molecules, 298.15 K, machine-learned potential, ±0.03 eV)

tautomer A: tautomer B, ΔH (A to B) (eV), ΔG (A to B) (eV)
- CC(=O)CCCCCS(C)(=O)=O: CC(O)=CCCCCS(C)(=O)=O, 0.373, 0.405
- CC(=O)CCCCCS(C)(=O)=O: C=C(O)CCCCCS(C)(=O)=O, 0.557, 0.607
- CC(C)C(NC(=O)c1ccccc1)[N+](=O)[O-]: CC(C)C(N=C(O)c1ccccc1)[N+](=O)[O-], 0.518, 0.559
- CC(C)C(NC(=O)c1ccccc1)[N+](=O)[O-]: CC(C)C(N=C(O)c1ccccc1)=[N+]([O-])O, 0.680, 0.711
- CC(C)C(NC(=O)c1ccccc1)[N+](=O)[O-]: CC(C)C(NC(=O)c1ccccc1)=[N+]([O-])O, 0.588, 0.596